A distorted molecule: calculated positions (nm) and forces (kJ/mol/nm, ±9); atoms in the order of the SMILES, hydrogens last

# NC(=O)C/C=C\c1ccc(N)cc1

Energy above the relaxed shape: 209.3 kJ/mol

25
positions, forces
N 0.2887 -0.1502 0.1243 -5198 -312 1629
C 0.1972 -0.2465 0.0757 -2323 9219 7350
O 0.2228 -0.3308 0.0087 2341 -7954 -6355
C 0.0493 -0.2213 0.1317 612 -1994 -1286
C 0.0205 -0.1126 0.2251 -596 3319 -1364
C -0.0210 0.0172 0.1894 371 -3594 -2019
C -0.0593 0.0664 0.0495 5195 -4100 742
C -0.1490 0.1586 0.0376 -4462 3224 2124
C -0.1937 0.2126 -0.0795 1219 -241 -2690
C -0.1275 0.1744 -0.1962 -33 -135 -38
N -0.1486 0.2243 -0.3232 -1772 692 -979
C -0.0250 0.0824 -0.1844 1661 -722 -4617
C 0.0140 0.0260 -0.0734 -2479 1040 5048
H 0.2500 -0.0704 0.1748 364 -552 -415
H 0.3751 -0.1462 0.0910 4056 118 -1616
H 0.0248 -0.3203 0.1744 113 409 141
H -0.0094 -0.2227 0.0383 -3 495 357
H 0.0393 -0.1291 0.3285 31 -154 649
H -0.0448 0.0789 0.2691 -323 1322 1233
H -0.2065 0.1934 0.1270 726 -353 -510
H -0.2663 0.2872 -0.0883 -1097 886 314
H -0.1207 0.1655 -0.4067 -789 1020 1739
H -0.2429 0.2711 -0.3260 1551 -798 -716
H 0.0337 0.0490 -0.2789 -1140 828 1352
H 0.0928 -0.0371 -0.0627 1972 -1663 -71